# Geometry and vibrations, calculated (isolated molecules, Å, at the energy minimum)

## CC(=O)[C@H]1C(=O)N[C@H]1C(C)(C)C, C9H15NO2

27
CC(=O)[C@H]1C(=O)N[C@H]1C(C)(C)C C9H15NO2
C -0.026 -1.328 2.713
C 0.944 -0.681 1.769
O 1.683 0.219 2.104
C 1.019 -1.237 0.358
C 0.024 -2.324 -0.075
O -0.255 -3.431 0.306
N -0.431 -1.555 -1.109
C 0.498 -0.434 -0.889
C -0.149 0.949 -0.801
C 0.948 1.991 -0.591
C -0.833 1.203 -2.147
C -1.197 1.049 0.306
H 0.040 -0.858 3.689
H 0.188 -2.395 2.779
H -1.039 -1.244 2.317
H 2.046 -1.569 0.205
H -0.957 -1.828 -1.923
H 1.271 -0.394 -1.660
H 0.509 2.989 -0.554
H 1.489 1.816 0.337
H 1.661 1.971 -1.417
H -1.237 2.214 -2.175
H -0.127 1.099 -2.973
H -1.661 0.511 -2.308
H -1.904 0.220 0.255
H -1.760 1.975 0.190
H -0.745 1.070 1.295

Frequencies (harmonic, cm-1): 48, 79, 100, 139, 161, 179, 210, 233, 254, 270, 292, 308, 341, 362, 389, 399, 468, 476, 520, 547, 630, 682, 714, 804, 824, 882, 952, 957, 960, 966, 1009, 1014, 1034, 1055, 1068, 1076, 1148, 1204, 1236, 1246, 1257, 1294, 1308, 1316, 1387, 1390, 1401, 1402, 1409, 1434, 1464, 1479, 1490, 1495, 1501, 1513, 1521, 1532, 1764, 1846, 3023, 3030, 3037, 3040, 3045, 3089, 3098, 3102, 3106, 3110, 3115, 3131, 3132, 3167, 3615
Zero-point energy: 605.8 kJ/mol
Entropy at 298.15 K (vibrations below 60 cm^-1 counted as 60): 465.8 J/(mol K)
Rotational constants (GHz): 1.241, 0.849, 0.620

## CC(=O)[C@H]1C(=O)N[C@@H]1C(C)(C)C, C9H15NO2

27
CC(=O)[C@H]1C(=O)N[C@@H]1C(C)(C)C C9H15NO2
C -1.594 -2.568 2.072
C -0.505 -2.063 1.170
O 0.357 -2.776 0.706
C -0.536 -0.576 0.902
C -0.096 0.274 2.122
O -0.442 0.358 3.270
N 0.890 0.865 1.389
C 0.673 0.049 0.177
C 0.457 0.816 -1.125
C 1.767 1.516 -1.482
C 0.107 -0.204 -2.206
C -0.653 1.856 -1.006
H -1.609 -1.971 2.985
H -2.561 -2.438 1.584
H -1.433 -3.618 2.297
H -1.517 -0.278 0.534
H 1.696 1.374 1.712
H 1.458 -0.696 0.037
H 2.586 0.799 -1.557
H 1.678 2.028 -2.440
H 2.031 2.262 -0.731
H -0.822 -0.726 -1.968
H 0.894 -0.951 -2.311
H -0.024 0.293 -3.167
H -1.627 1.395 -0.844
H -0.461 2.547 -0.186
H -0.715 2.433 -1.929

Frequencies (harmonic, cm-1): 44, 56, 68, 116, 146, 157, 199, 224, 251, 260, 285, 293, 318, 362, 394, 420, 425, 506, 521, 559, 600, 680, 738, 794, 856, 918, 951, 954, 961, 963, 981, 1020, 1038, 1051, 1059, 1090, 1149, 1184, 1196, 1240, 1254, 1290, 1307, 1328, 1387, 1398, 1403, 1406, 1413, 1436, 1476, 1484, 1488, 1491, 1493, 1512, 1515, 1526, 1771, 1846, 3024, 3028, 3036, 3039, 3071, 3099, 3101, 3103, 3106, 3109, 3111, 3112, 3118, 3165, 3617
Zero-point energy: 604.6 kJ/mol
Entropy at 298.15 K (vibrations below 60 cm^-1 counted as 60): 477.1 J/(mol K)
Rotational constants (GHz): 1.380, 0.698, 0.562

## CC(=O)[C@H]1C(=O)N[C@H]1C1CCC1, C9H13NO2

25
CC(=O)[C@H]1C(=O)N[C@H]1C1CCC1 C9H13NO2
C 2.536 1.366 1.106
C 1.911 0.024 0.864
O 2.405 -0.814 0.142
C 0.624 -0.276 1.601
C -0.366 0.854 1.946
O -0.299 1.923 2.495
N -1.392 0.158 1.378
C -0.566 -0.933 0.838
C -0.482 -0.980 -0.668
C -1.799 -1.140 -1.463
C -1.209 -0.196 -2.533
C -0.206 0.312 -1.474
H 2.612 1.558 2.176
H 3.512 1.407 0.633
H 1.885 2.144 0.707
H 0.889 -0.824 2.507
H -2.352 0.419 1.225
H -0.855 -1.907 1.234
H 0.232 -1.751 -0.954
H -2.096 -2.142 -1.762
H -2.633 -0.663 -0.945
H -0.702 -0.757 -3.316
H -1.875 0.531 -2.990
H -0.592 1.192 -0.957
H 0.818 0.495 -1.788

Frequencies (harmonic, cm-1): 19, 45, 89, 111, 128, 148, 161, 229, 276, 331, 379, 392, 443, 544, 551, 612, 643, 678, 742, 780, 800, 838, 895, 922, 942, 947, 968, 997, 1004, 1014, 1054, 1071, 1130, 1148, 1152, 1198, 1208, 1225, 1253, 1255, 1261, 1271, 1283, 1300, 1320, 1366, 1392, 1399, 1404, 1459, 1477, 1484, 1491, 1519, 1767, 1844, 3047, 3048, 3056, 3066, 3073, 3076, 3090, 3116, 3116, 3125, 3138, 3168, 3623
Zero-point energy: 550.9 kJ/mol
Entropy at 298.15 K (vibrations below 60 cm^-1 counted as 60): 452.8 J/(mol K)
Rotational constants (GHz): 1.329, 0.794, 0.624